## Calculated tautomeric equilibria (isolated molecules, 298.15 K, from a machine-learned potential, ±0.4 kcal/mol)

tautomer A: tautomer B; ΔH (A to B) (kcal/mol); ΔG (A to B) (kcal/mol)
O=CC(O)OCC1CC1: O=C(CO)OCC1CC1; -18.7; -19.0
OC=C(O)OCC1CC1: O=C(CO)OCC1CC1; -28.0; -27.1